**Bond dissociation enthalpies, calculated (gas phase, 298.15 K, some bonds left out, machine-learned potential, ±0.02 eV)**

**C=CC(NC=CC(N)=O)C(C)C**

{"bond": "C-N", "radicals_formed": "C=C[CH]C(C)C + [NH]C=CC(N)=O", "bond_dissociation_enthalpy_ev": 2.753}
{"bond": "C-C", "radicals_formed": "C=C[CH]NC=CC(N)=O + isopropyl radical (C[CH]C)", "bond_dissociation_enthalpy_ev": 3.102}
{"bond": "C-H", "radicals_formed": "C=C[C](NC=CC(N)=O)C(C)C + hydrogen atom ([H])", "bond_dissociation_enthalpy_ev": 3.400}
{"bond": "C-C", "radicals_formed": "C=CC([CH]C)NC=CC(N)=O + methyl radical ([CH3])", "bond_dissociation_enthalpy_ev": 3.914}
{"bond": "C-C", "radicals_formed": "vinyl radical ([CH]=C) + CC(C)[CH]NC=CC(N)=O", "bond_dissociation_enthalpy_ev": 3.973}
{"bond": "N-H", "radicals_formed": "C=CC([N]C=CC(N)=O)C(C)C + hydrogen atom ([H])", "bond_dissociation_enthalpy_ev": 4.023}
{"bond": "C-H", "radicals_formed": "C=CC(NC=CC(N)=O)[C](C)C + hydrogen atom ([H])", "bond_dissociation_enthalpy_ev": 4.251}
{"bond": "C-N", "radicals_formed": "C=CC(NC=C[C]=O)C(C)C + amino radical ([NH2])", "bond_dissociation_enthalpy_ev": 4.284}
{"bond": "C-H", "radicals_formed": "[CH2]C(C)C(C=C)NC=CC(N)=O + hydrogen atom ([H])", "bond_dissociation_enthalpy_ev": 4.431}
{"bond": "N-H", "radicals_formed": "C=CC(NC=CC([NH])=O)C(C)C + hydrogen atom ([H])", "bond_dissociation_enthalpy_ev": 4.677}
{"bond": "C-H", "radicals_formed": "C=[C]C(NC=CC(N)=O)C(C)C + hydrogen atom ([H])", "bond_dissociation_enthalpy_ev": 4.693}
{"bond": "C-H", "radicals_formed": "C=CC(N[C]=CC(N)=O)C(C)C + hydrogen atom ([H])", "bond_dissociation_enthalpy_ev": 4.717}
{"bond": "C-N", "radicals_formed": "C=CC([NH])C(C)C + [CH]=CC(N)=O", "bond_dissociation_enthalpy_ev": 4.727}
{"bond": "C-C", "radicals_formed": "[CH]=CNC(C=C)C(C)C + N[C]=O", "bond_dissociation_enthalpy_ev": 4.766}
{"bond": "C-H", "radicals_formed": "[CH]=CC(NC=CC(N)=O)C(C)C + hydrogen atom ([H])", "bond_dissociation_enthalpy_ev": 4.838}
{"bond": "C-H", "radicals_formed": "C=CC(NC=[C]C(N)=O)C(C)C + hydrogen atom ([H])", "bond_dissociation_enthalpy_ev": 4.974}

**C=CC(NC=CC)[Si](C)(C)C**

{"bond": "C-N", "radicals_formed": "C=C[CH][Si](C)(C)C + CC=C[NH]", "bond_dissociation_enthalpy_ev": 2.240}
{"bond": "C-Si", "radicals_formed": "C=C[CH]NC=CC + C[Si](C)C", "bond_dissociation_enthalpy_ev": 2.850}
{"bond": "C-H", "radicals_formed": "C=C[C](NC=CC)[Si](C)(C)C + hydrogen atom ([H])", "bond_dissociation_enthalpy_ev": 3.365}
{"bond": "N-H", "radicals_formed": "C=CC([N]C=CC)[Si](C)(C)C + hydrogen atom ([H])", "bond_dissociation_enthalpy_ev": 3.466}
{"bond": "C-H", "radicals_formed": "[CH2]C=CNC(C=C)[Si](C)(C)C + hydrogen atom ([H])", "bond_dissociation_enthalpy_ev": 3.661}
{"bond": "C-C", "radicals_formed": "vinyl radical ([CH]=C) + CC=CN[CH][Si](C)(C)C", "bond_dissociation_enthalpy_ev": 3.750}
{"bond": "C-Si", "radicals_formed": "C=CC(NC=CC)[Si](C)C + methyl radical ([CH3])", "bond_dissociation_enthalpy_ev": 4.043}
{"bond": "C-N", "radicals_formed": "C=CC([NH])[Si](C)(C)C + [CH]=CC", "bond_dissociation_enthalpy_ev": 4.073}
{"bond": "C-H", "radicals_formed": "[CH2][Si](C)(C)C(C=C)NC=CC + hydrogen atom ([H])", "bond_dissociation_enthalpy_ev": 4.379}
{"bond": "C-C", "radicals_formed": "[CH]=CNC(C=C)[Si](C)(C)C + methyl radical ([CH3])", "bond_dissociation_enthalpy_ev": 4.436}
{"bond": "C-H", "radicals_formed": "C=CC(N[C]=CC)[Si](C)(C)C + hydrogen atom ([H])", "bond_dissociation_enthalpy_ev": 4.602}
{"bond": "C-H", "radicals_formed": "C=[C]C(NC=CC)[Si](C)(C)C + hydrogen atom ([H])", "bond_dissociation_enthalpy_ev": 4.633}
{"bond": "C-H", "radicals_formed": "C=CC(NC=[C]C)[Si](C)(C)C + hydrogen atom ([H])", "bond_dissociation_enthalpy_ev": 4.780}
{"bond": "C-H", "radicals_formed": "[CH]=CC(NC=CC)[Si](C)(C)C + hydrogen atom ([H])", "bond_dissociation_enthalpy_ev": 4.837}

**C=CC(NC=CC)c1ccco1**

{"bond": "C-N", "radicals_formed": "C=C[CH]c1ccco1 + CC=C[NH]", "bond_dissociation_enthalpy_ev": 1.883}
{"bond": "C-H", "radicals_formed": "C=C[C](NC=CC)c1ccco1 + hydrogen atom ([H])", "bond_dissociation_enthalpy_ev": 3.055}
{"bond": "C-C", "radicals_formed": "vinyl radical ([CH]=C) + CC=CN[CH]c1ccco1", "bond_dissociation_enthalpy_ev": 3.382}
{"bond": "N-H", "radicals_formed": "C=CC([N]C=CC)c1ccco1 + hydrogen atom ([H])", "bond_dissociation_enthalpy_ev": 3.624}
{"bond": "C-H", "radicals_formed": "[CH2]C=CNC(C=C)c1ccco1 + hydrogen atom ([H])", "bond_dissociation_enthalpy_ev": 3.625}
{"bond": "C-C", "radicals_formed": "C=C[CH]NC=CC + [c]1ccco1", "bond_dissociation_enthalpy_ev": 3.807}
{"bond": "C-N", "radicals_formed": "C=CC([NH])c1ccco1 + [CH]=CC", "bond_dissociation_enthalpy_ev": 4.318}
{"bond": "C-C", "radicals_formed": "[CH]=CNC(C=C)c1ccco1 + methyl radical ([CH3])", "bond_dissociation_enthalpy_ev": 4.387}
{"bond": "C-H", "radicals_formed": "C=CC(N[C]=CC)c1ccco1 + hydrogen atom ([H])", "bond_dissociation_enthalpy_ev": 4.633}
{"bond": "C-H", "radicals_formed": "C=CC(NC=[C]C)c1ccco1 + hydrogen atom ([H])", "bond_dissociation_enthalpy_ev": 4.723}
{"bond": "C-H", "radicals_formed": "C=[C]C(NC=CC)c1ccco1 + hydrogen atom ([H])", "bond_dissociation_enthalpy_ev": 4.746}
{"bond": "C-H", "radicals_formed": "[CH]=CC(NC=CC)c1ccco1 + hydrogen atom ([H])", "bond_dissociation_enthalpy_ev": 4.842}
{"bond": "C-H", "radicals_formed": "C=CC(NC=CC)c1c[c]co1 + hydrogen atom ([H])", "bond_dissociation_enthalpy_ev": 5.188}
{"bond": "C-H", "radicals_formed": "C=CC(NC=CC)c1cc[c]o1 + hydrogen atom ([H])", "bond_dissociation_enthalpy_ev": 5.192}
{"bond": "C-H", "radicals_formed": "C=CC(NC=CC)c1[c]cco1 + hydrogen atom ([H])", "bond_dissociation_enthalpy_ev": 5.201}

**C=CC(NC=CC1CCC1)C(C)(C)C**

{"bond": "C-N", "radicals_formed": "C=C[CH]C(C)(C)C + [NH]C=CC1CCC1", "bond_dissociation_enthalpy_ev": 2.350}
{"bond": "C-C", "radicals_formed": "C=C[CH]NC=CC1CCC1 + tert-butyl radical (C[C](C)C)", "bond_dissociation_enthalpy_ev": 2.728}
{"bond": "C-H", "radicals_formed": "C=C[C](NC=CC1CCC1)C(C)(C)C + hydrogen atom ([H])", "bond_dissociation_enthalpy_ev": 3.479}
{"bond": "N-H", "radicals_formed": "C=CC([N]C=CC1CCC1)C(C)(C)C + hydrogen atom ([H])", "bond_dissociation_enthalpy_ev": 3.527}
{"bond": "C-H", "radicals_formed": "C=CC(NC=C[C]1CCC1)C(C)(C)C + hydrogen atom ([H])", "bond_dissociation_enthalpy_ev": 3.586}
{"bond": "C-C", "radicals_formed": "C=CC(NC=CC1CCC1)[C](C)C + methyl radical ([CH3])", "bond_dissociation_enthalpy_ev": 3.780}
{"bond": "C-C", "radicals_formed": "vinyl radical ([CH]=C) + CC(C)(C)[CH]NC=CC1CCC1", "bond_dissociation_enthalpy_ev": 3.936}
{"bond": "C-N", "radicals_formed": "C=CC([NH])C(C)(C)C + [CH]=CC1CCC1", "bond_dissociation_enthalpy_ev": 4.258}
{"bond": "C-H", "radicals_formed": "C=CC(NC=CC1C[CH]C1)C(C)(C)C + hydrogen atom ([H])", "bond_dissociation_enthalpy_ev": 4.355}
{"bond": "C-H", "radicals_formed": "C=CC(NC=CC1[CH]CC1)C(C)(C)C + hydrogen atom ([H])", "bond_dissociation_enthalpy_ev": 4.369}
{"bond": "C-H", "radicals_formed": "[CH2]C(C)(C)C(C=C)NC=CC1CCC1 + hydrogen atom ([H])", "bond_dissociation_enthalpy_ev": 4.404}
{"bond": "C-C", "radicals_formed": "[CH]=CNC(C=C)C(C)(C)C + [CH]1CCC1", "bond_dissociation_enthalpy_ev": 4.459}
{"bond": "C-H", "radicals_formed": "C=CC(N[C]=CC1CCC1)C(C)(C)C + hydrogen atom ([H])", "bond_dissociation_enthalpy_ev": 4.586}
{"bond": "C-H", "radicals_formed": "C=[C]C(NC=CC1CCC1)C(C)(C)C + hydrogen atom ([H])", "bond_dissociation_enthalpy_ev": 4.618}
{"bond": "C-H", "radicals_formed": "C=CC(NC=[C]C1CCC1)C(C)(C)C + hydrogen atom ([H])", "bond_dissociation_enthalpy_ev": 4.754}
{"bond": "C-H", "radicals_formed": "[CH]=CC(NC=CC1CCC1)C(C)(C)C + hydrogen atom ([H])", "bond_dissociation_enthalpy_ev": 4.822}

**C=CC(NC=CC1CO1)OC(C)=O**

{"bond": "C-N", "radicals_formed": "C=C[CH]OC(C)=O + [NH]C=CC1CO1", "bond_dissociation_enthalpy_ev": 2.613}
{"bond": "C-O", "radicals_formed": "C=C[CH]NC=CC1CO1 + CC([O])=O", "bond_dissociation_enthalpy_ev": 3.142}
{"bond": "C-H", "radicals_formed": "C=C[C](NC=CC1CO1)OC(C)=O + hydrogen atom ([H])", "bond_dissociation_enthalpy_ev": 3.701}
{"bond": "N-H", "radicals_formed": "C=CC([N]C=CC1CO1)OC(C)=O + hydrogen atom ([H])", "bond_dissociation_enthalpy_ev": 3.801}
{"bond": "C-C", "radicals_formed": "C=CC(NC=CC1CO1)O[C]=O + methyl radical ([CH3])", "bond_dissociation_enthalpy_ev": 4.049}
{"bond": "C-H", "radicals_formed": "C=CC(NC=C[C]1CO1)OC(C)=O + hydrogen atom ([H])", "bond_dissociation_enthalpy_ev": 4.060}
{"bond": "C-C", "radicals_formed": "vinyl radical ([CH]=C) + CC(=O)O[CH]NC=CC1CO1", "bond_dissociation_enthalpy_ev": 4.224}
{"bond": "C-H", "radicals_formed": "[CH2]C(=O)OC(C=C)NC=CC1CO1 + hydrogen atom ([H])", "bond_dissociation_enthalpy_ev": 4.295}
{"bond": "C-H", "radicals_formed": "C=CC(NC=CC1[CH]O1)OC(C)=O + hydrogen atom ([H])", "bond_dissociation_enthalpy_ev": 4.475}
{"bond": "C-O", "radicals_formed": "C=CC([O])NC=CC1CO1 + acetyl radical (C[C]=O)", "bond_dissociation_enthalpy_ev": 4.479}
{"bond": "C-N", "radicals_formed": "C=CC([NH])OC(C)=O + [CH]=CC1CO1", "bond_dissociation_enthalpy_ev": 4.542}
{"bond": "C-H", "radicals_formed": "C=CC(N[C]=CC1CO1)OC(C)=O + hydrogen atom ([H])", "bond_dissociation_enthalpy_ev": 4.709}
{"bond": "C-C", "radicals_formed": "[CH]=CNC(C=C)OC(C)=O + [CH]1CO1", "bond_dissociation_enthalpy_ev": 4.773}
{"bond": "C-H", "radicals_formed": "C=[C]C(NC=CC1CO1)OC(C)=O + hydrogen atom ([H])", "bond_dissociation_enthalpy_ev": 4.825}
{"bond": "C-H", "radicals_formed": "[CH]=CC(NC=CC1CO1)OC(C)=O + hydrogen atom ([H])", "bond_dissociation_enthalpy_ev": 4.886}
{"bond": "C-H", "radicals_formed": "C=CC(NC=[C]C1CO1)OC(C)=O + hydrogen atom ([H])", "bond_dissociation_enthalpy_ev": 4.886}

**C=CC(NC=CCC#N)C(F)F**

{"bond": "C-N", "radicals_formed": "C=C[CH]C(F)F + N#CCC=C[NH]", "bond_dissociation_enthalpy_ev": 2.480}
{"bond": "C-C", "radicals_formed": "C=C[CH]NC=CCC#N + F[CH]F", "bond_dissociation_enthalpy_ev": 3.119}
{"bond": "C-H", "radicals_formed": "C=CC(NC=C[CH]C#N)C(F)F + hydrogen atom ([H])", "bond_dissociation_enthalpy_ev": 3.293}
{"bond": "C-H", "radicals_formed": "C=C[C](NC=CCC#N)C(F)F + hydrogen atom ([H])", "bond_dissociation_enthalpy_ev": 3.453}
{"bond": "N-H", "radicals_formed": "C=CC([N]C=CCC#N)C(F)F + hydrogen atom ([H])", "bond_dissociation_enthalpy_ev": 3.671}
{"bond": "C-C", "radicals_formed": "vinyl radical ([CH]=C) + N#CCC=CN[CH]C(F)F", "bond_dissociation_enthalpy_ev": 3.946}
{"bond": "C-C", "radicals_formed": "[CH]=CNC(C=C)C(F)F + [CH2]C#N", "bond_dissociation_enthalpy_ev": 4.165}
{"bond": "C-N", "radicals_formed": "C=CC([NH])C(F)F + [CH]=CCC#N", "bond_dissociation_enthalpy_ev": 4.397}
{"bond": "C-H", "radicals_formed": "C=CC(NC=CCC#N)[C](F)F + hydrogen atom ([H])", "bond_dissociation_enthalpy_ev": 4.438}
{"bond": "C-C", "radicals_formed": "[CH2]C=CNC(C=C)C(F)F + [C]#N", "bond_dissociation_enthalpy_ev": 4.488}
{"bond": "C-H", "radicals_formed": "C=CC(N[C]=CCC#N)C(F)F + hydrogen atom ([H])", "bond_dissociation_enthalpy_ev": 4.637}
{"bond": "C-H", "radicals_formed": "C=[C]C(NC=CCC#N)C(F)F + hydrogen atom ([H])", "bond_dissociation_enthalpy_ev": 4.751}
{"bond": "C-H", "radicals_formed": "[CH]=CC(NC=CCC#N)C(F)F + hydrogen atom ([H])", "bond_dissociation_enthalpy_ev": 4.825}
{"bond": "C-H", "radicals_formed": "C=CC(NC=[C]CC#N)C(F)F + hydrogen atom ([H])", "bond_dissociation_enthalpy_ev": 4.865}
{"bond": "C-F", "radicals_formed": "C=CC([CH]F)NC=CCC#N + fluorine atom ([F])", "bond_dissociation_enthalpy_ev": 5.279}

**C=CC(NC=CCC(C)=O)C(=O)O**

{"bond": "C-N", "radicals_formed": "C=C[CH]C(=O)O + CC(=O)CC=C[NH]", "bond_dissociation_enthalpy_ev": 2.205}
{"bond": "C-C", "radicals_formed": "C=C[CH]NC=CCC(C)=O + O=[C]O", "bond_dissociation_enthalpy_ev": 2.886}
{"bond": "C-C", "radicals_formed": "[CH2]C=CNC(C=C)C(=O)O + acetyl radical (C[C]=O)", "bond_dissociation_enthalpy_ev": 2.904}
{"bond": "C-H", "radicals_formed": "C=C[C](NC=CCC(C)=O)C(=O)O + hydrogen atom ([H])", "bond_dissociation_enthalpy_ev": 3.049}
{"bond": "C-H", "radicals_formed": "C=CC(NC=C[CH]C(C)=O)C(=O)O + hydrogen atom ([H])", "bond_dissociation_enthalpy_ev": 3.347}
{"bond": "C-C", "radicals_formed": "vinyl radical ([CH]=C) + CC(=O)CC=CN[CH]C(=O)O", "bond_dissociation_enthalpy_ev": 3.390}
{"bond": "C-C", "radicals_formed": "C=CC(NC=CC[C]=O)C(=O)O + methyl radical ([CH3])", "bond_dissociation_enthalpy_ev": 3.657}
{"bond": "N-H", "radicals_formed": "C=CC([N]C=CCC(C)=O)C(=O)O + hydrogen atom ([H])", "bond_dissociation_enthalpy_ev": 3.672}
{"bond": "C-C", "radicals_formed": "[CH]=CNC(C=C)C(=O)O + [CH2]C(C)=O", "bond_dissociation_enthalpy_ev": 4.172}
{"bond": "C-H", "radicals_formed": "[CH2]C(=O)CC=CNC(C=C)C(=O)O + hydrogen atom ([H])", "bond_dissociation_enthalpy_ev": 4.226}
{"bond": "C-N", "radicals_formed": "C=CC([NH])C(=O)O + [CH]=CCC(C)=O", "bond_dissociation_enthalpy_ev": 4.426}
{"bond": "C-H", "radicals_formed": "C=CC(N[C]=CCC(C)=O)C(=O)O + hydrogen atom ([H])", "bond_dissociation_enthalpy_ev": 4.646}
{"bond": "C-O", "radicals_formed": "C=CC([C]=O)NC=CCC(C)=O + hydroxyl radical ([OH])", "bond_dissociation_enthalpy_ev": 4.664}
{"bond": "C-H", "radicals_formed": "C=[C]C(NC=CCC(C)=O)C(=O)O + hydrogen atom ([H])", "bond_dissociation_enthalpy_ev": 4.719}
{"bond": "C-H", "radicals_formed": "C=CC(NC=[C]CC(C)=O)C(=O)O + hydrogen atom ([H])", "bond_dissociation_enthalpy_ev": 4.820}
{"bond": "C-H", "radicals_formed": "[CH]=CC(NC=CCC(C)=O)C(=O)O + hydrogen atom ([H])", "bond_dissociation_enthalpy_ev": 4.845}

**C=CC(NC=CCC(C)=O)C(C)=O**

{"bond": "C-N", "radicals_formed": "C=C[CH]C(C)=O + CC(=O)CC=C[NH]", "bond_dissociation_enthalpy_ev": 2.227}
{"bond": "C-C", "radicals_formed": "C=C[CH]NC=CCC(C)=O + acetyl radical (C[C]=O)", "bond_dissociation_enthalpy_ev": 2.549}
{"bond": "C-C", "radicals_formed": "[CH2]C=CNC(C=C)C(C)=O + acetyl radical (C[C]=O)", "bond_dissociation_enthalpy_ev": 2.895}
{"bond": "C-H", "radicals_formed": "C=C[C](NC=CCC(C)=O)C(C)=O + hydrogen atom ([H])", "bond_dissociation_enthalpy_ev": 3.173}
{"bond": "C-H", "radicals_formed": "C=CC(NC=C[CH]C(C)=O)C(C)=O + hydrogen atom ([H])", "bond_dissociation_enthalpy_ev": 3.207}
{"bond": "C-C", "radicals_formed": "vinyl radical ([CH]=C) + CC(=O)[CH]NC=CCC(C)=O", "bond_dissociation_enthalpy_ev": 3.345}
{"bond": "C-C", "radicals_formed": "C=CC(NC=CC[C]=O)C(C)=O + methyl radical ([CH3])", "bond_dissociation_enthalpy_ev": 3.634}
{"bond": "C-C", "radicals_formed": "C=CC([C]=O)NC=CCC(C)=O + methyl radical ([CH3])", "bond_dissociation_enthalpy_ev": 3.652}
{"bond": "N-H", "radicals_formed": "C=CC([N]C=CCC(C)=O)C(C)=O + hydrogen atom ([H])", "bond_dissociation_enthalpy_ev": 3.745}
{"bond": "C-C", "radicals_formed": "[CH]=CNC(C=C)C(C)=O + [CH2]C(C)=O", "bond_dissociation_enthalpy_ev": 4.161}
{"bond": "C-H", "radicals_formed": "[CH2]C(=O)CC=CNC(C=C)C(C)=O + hydrogen atom ([H])", "bond_dissociation_enthalpy_ev": 4.171}
{"bond": "C-H", "radicals_formed": "[CH2]C(=O)C(C=C)NC=CCC(C)=O + hydrogen atom ([H])", "bond_dissociation_enthalpy_ev": 4.182}
{"bond": "C-N", "radicals_formed": "C=CC([NH])C(C)=O + [CH]=CCC(C)=O", "bond_dissociation_enthalpy_ev": 4.407}
{"bond": "C-H", "radicals_formed": "C=CC(N[C]=CCC(C)=O)C(C)=O + hydrogen atom ([H])", "bond_dissociation_enthalpy_ev": 4.632}
{"bond": "C-H", "radicals_formed": "C=[C]C(NC=CCC(C)=O)C(C)=O + hydrogen atom ([H])", "bond_dissociation_enthalpy_ev": 4.740}
{"bond": "C-H", "radicals_formed": "C=CC(NC=[C]CC(C)=O)C(C)=O + hydrogen atom ([H])", "bond_dissociation_enthalpy_ev": 4.791}
{"bond": "C-H", "radicals_formed": "[CH]=CC(NC=CCC(C)=O)C(C)=O + hydrogen atom ([H])", "bond_dissociation_enthalpy_ev": 4.834}